**Effects of one substituent, computed (gas phase, 298.15 K, ±0.6 kcal/mol)**

**Addition of methanol to the carbonyl group with CO**

substituent	molecule	product	reaction enthalpy (kcal/mol)
methoxy	COCC(=O)c1cccc(Cc2ccccc2)c1	COCC(O)(OC)c1cccc(Cc2ccccc2)c1	-10.7
bromo	O=C(CBr)c1cccc(Cc2ccccc2)c1	COC(O)(CBr)c1cccc(Cc2ccccc2)c1	-10.3
vinyl	C=CCC(=O)c1cccc(Cc2ccccc2)c1	C=CCC(O)(OC)c1cccc(Cc2ccccc2)c1	-9.7
methyl	CCC(=O)c1cccc(Cc2ccccc2)c1	CCC(O)(OC)c1cccc(Cc2ccccc2)c1	-6.9
methylthio	CSCC(=O)c1cccc(Cc2ccccc2)c1	COC(O)(CSC)c1cccc(Cc2ccccc2)c1	-6.2

**Bond dissociation enthalpy**

substituent	molecule	product	bond dissociation enthalpy (kcal/mol)
acetamido	CC(=O)NCC(O)Cc1ccccc1	CC(=O)N[CH]C(O)Cc1ccccc1 + [H]	95.1
methoxy	COCC(O)Cc1ccccc1	CO[CH]C(O)Cc1ccccc1 + [H]	96.7
nitro	O=[N+]([O-])CC(O)Cc1ccccc1	O=[N+]([O-])[CH]C(O)Cc1ccccc1 + [H]	98.7
acetoxy	CC(=O)OCC(O)Cc1ccccc1	CC(=O)O[CH]C(O)Cc1ccccc1 + [H]	99.9
isopropyl	CC(C)CC(O)Cc1ccccc1	CC(C)[CH]C(O)Cc1ccccc1 + [H]	100.3

**Hydrogenation of the C=O bond with [H][H]**

substituent	molecule	product	reaction enthalpy (kcal/mol)
2-hydroxyethyl	COCCC(=O)C(O)CCO	COCCC(O)C(O)CCO	-17.7
chloromethyl	COCCC(=O)C(O)CCl	COCCC(O)C(O)CCl	-17.4
propynyl	CC#CC(O)C(=O)CCOC	CC#CC(O)C(O)CCOC	-17.2
fluoromethyl	COCCC(=O)C(O)CF	COCCC(O)C(O)CF	-17.1
H	COCCC(=O)CO	COCCC(O)CO	-15.6